# Geometry and vibrations, computed (gas phase, Å, at the energy minimum)

## CC(C)Cc1cnc(C(F)F)nn1, C8H11F2N3

Vibrational wavenumbers, cm⁻¹: 30, 42, 52, 66, 126, 188, 224, 237, 253, 275, 344, 360, 379, 383, 424, 483, 567, 599, 656, 693, 816, 842, 852, 874, 899, 934, 968, 975, 982, 1071, 1088, 1107, 1116, 1151, 1155, 1203, 1238, 1264, 1302, 1324, 1361, 1376, 1383, 1390, 1405, 1411, 1428, 1481, 1488, 1493, 1501, 1512, 1515, 1567, 1614, 3011, 3031, 3035, 3040, 3100, 3105, 3111, 3116, 3120, 3134, 3166
Zero-point energy: 119.3 kcal/mol
Entropy at 298.15 K (vibrations below 60 cm^-1 counted as 60): 471.2 J/(mol K)
Rotational constants (GHz): 2.296, 0.338, 0.335

24
CC(C)Cc1cnc(C(F)F)nn1 C8H11F2N3
C -0.135 -0.981 -2.163
C 1.181 -0.650 -1.471
C 2.334 -1.411 -2.109
C 1.118 -0.968 0.029
C 0.107 -0.142 0.756
C 0.344 1.212 1.057
N -0.553 1.948 1.677
C -1.682 1.291 1.980
C -2.759 2.058 2.699
F -2.278 2.527 3.874
F -3.134 3.128 1.959
N -1.963 0.026 1.724
N -1.042 -0.713 1.094
H -0.975 -0.440 -1.729
H -0.349 -2.047 -2.077
H -0.082 -0.731 -3.222
H 1.372 0.423 -1.581
H 2.408 -1.185 -3.172
H 2.181 -2.487 -2.006
H 3.286 -1.160 -1.641
H 0.866 -2.020 0.170
H 2.102 -0.795 0.472
H 1.282 1.684 0.790
H -3.628 1.434 2.891

## C[Si](C)(C)[C@H]1CCCCC[C@H]2CCC[C@H]21, C14H28Si

Vibrational wavenumbers, cm⁻¹: 51, 72, 95, 114, 135, 148, 153, 157, 167, 174, 187, 196, 208, 230, 247, 264, 278, 315, 342, 360, 395, 430, 520, 603, 611, 627, 643, 678, 694, 698, 713, 751, 763, 783, 803, 814, 823, 840, 856, 860, 874, 884, 888, 916, 950, 979, 980, 1004, 1010, 1036, 1063, 1079, 1086, 1107, 1131, 1141, 1160, 1178, 1196, 1218, 1223, 1246, 1262, 1275, 1285, 1287, 1293, 1297, 1313, 1318, 1325, 1329, 1343, 1346, 1357, 1372, 1390, 1397, 1404, 1411, 1420, 1458, 1460, 1461, 1470, 1471, 1477, 1482, 1490, 1492, 1496, 1500, 1502, 1520, 1528, 2976, 2999, 3005, 3011, 3018, 3023, 3023, 3028, 3029, 3031, 3033, 3044, 3044, 3048, 3051, 3058, 3073, 3079, 3083, 3091, 3102, 3104, 3104, 3105, 3107, 3108, 3110, 3122
Zero-point energy: 247.3 kcal/mol
Entropy at 298.15 K (vibrations below 60 cm^-1 counted as 60): 552.9 J/(mol K)
Rotational constants (GHz): 0.703, 0.428, 0.315

43
C[Si](C)(C)[C@H]1CCCCC[C@H]2CCC[C@H]21 C14H28Si
C -0.216 3.583 0.989
Si 0.857 2.224 0.274
C 2.418 2.082 1.297
C 1.304 2.689 -1.484
C -0.143 0.623 0.373
C -1.356 0.698 -0.579
C -2.692 0.310 0.064
C -2.696 -0.953 0.915
C -2.428 -2.260 0.180
C -1.044 -2.418 -0.454
C 0.135 -2.052 0.462
C 1.359 -2.905 0.115
C 1.884 -2.270 -1.180
C 1.519 -0.774 -1.061
C 0.733 -0.637 0.260
H -0.451 3.387 2.036
H 0.291 4.548 0.937
H -1.159 3.678 0.448
H 3.112 1.352 0.877
H 2.936 3.042 1.345
H 2.192 1.777 2.320
H 1.757 3.683 -1.501
H 0.424 2.719 -2.128
H 2.016 1.991 -1.923
H -0.527 0.651 1.402
H -1.479 1.716 -0.963
H -1.164 0.092 -1.464
H -3.006 1.141 0.703
H -3.452 0.223 -0.718
H -3.674 -1.031 1.396
H -1.977 -0.845 1.730
H -3.190 -2.403 -0.592
H -2.563 -3.076 0.895
H -0.985 -1.856 -1.386
H -0.940 -3.467 -0.743
H -0.161 -2.202 1.504
H 2.106 -2.813 0.906
H 1.120 -3.963 0.005
H 1.386 -2.715 -2.042
H 2.953 -2.429 -1.312
H 0.914 -0.449 -1.909
H 2.406 -0.140 -1.051
H 1.482 -0.548 1.056